Conformers of CO[C@H](N)C(=O)NCSC (calculated, gas phase, atoms numbered as in the SMILES, hydrogens last, ±0.004 eV):

{"conformer": "1", "shape": "C1-O2-C3-N4 -63°; O2-C3-N4-H15 -122°; O2-C3-C5-O6 146°; C3-C5-N7-C8 174°; C5-N7-C8-S9 -105°; hydrogen bond N4-H···O6 2.18 Å", "relative_energy_ev": 0.000}
{"conformer": "2", "shape": "C1-O2-C3-N4 -156°; O2-C3-N4-H15 -51°; O2-C3-C5-O6 -31°; C3-C5-N7-C8 -179°; C5-N7-C8-S9 103°", "relative_energy_ev": 0.050}
{"conformer": "3", "shape": "C1-O2-C3-N4 -156°; O2-C3-N4-H15 65°; O2-C3-C5-O6 -37°; C3-C5-N7-C8 173°; C5-N7-C8-S9 -104°", "relative_energy_ev": 0.061}
{"conformer": "4", "shape": "C1-O2-C3-N4 -169°; O2-C3-N4-H15 46°; O2-C3-C5-O6 -91°; C3-C5-N7-C8 -179°; C5-N7-C8-S9 -106°", "relative_energy_ev": 0.129}